Deprotonation enthalpies, calculated (gas phase, 298.15 K, ±0.6 kcal/mol):

COc1ccc(C(Br)CCN)cc1

ion formed: atom, deprotonation enthalpy (kcal/mol)
- COc1ccc(C(Br)CC[NH-])cc1: N, 384.3

COc1ccc(C(Br)CCO)cc1

- COc1ccc(C(Br)CC[O-])cc1: O, 364.3